Computed positions (Å) and forces (meV/Å, ±9), a distorted molecule. Atoms in the order of the SMILES, hydrogens last

**C=C/C=C(\C(=O)O)C(=O)Br**

Energy above the relaxed shape: 339 meV

atom  x (Å)   y (Å)   z (Å)   Fx (meV/Å)  Fy (meV/Å)  Fz (meV/Å)
C1    -2.381  -1.609  0.372   3           224         46
C2    -1.115  -1.319  0.032   353         -1726       -507
C3    -0.572  -0.030  0.133   -4459       3290        2196
C4    0.582   0.551   -0.100  2366        -17         -774
C5    1.692   -0.311  -0.663  363         210         -70
O6    1.475   -1.404  -1.113  -21         -12         14
O7    2.928   0.182   -0.636  82          -46         -26
C8    0.869   1.969   0.189   -199        92          79
O9    1.955   2.477   0.167   -57         -99         -14
Br10  -0.629  3.131   0.626   2           -76         -13
H11   -2.770  -2.612  0.282   52          12          -10
H12   -3.052  -0.844  0.742   19          21          -2
H13   -0.445  -2.072  -0.348  -157        -307        -11
H14   -1.374  0.731   0.574   1651        -1550       -904
H15   2.913   1.094   -0.299  2           -15         -4

Bond to hydrogen, length, relaxed length, force on H away from its neighbour:
C1–H11 1.080 1.080 -29
C1–H12 1.083 1.083 2
C2–H13 1.077 1.077 121
C3–H14 1.190 1.083 -2438
O7–H15 0.972 0.972 -15